## Deprotonation enthalpies (computed, gas phase, 298.15 K, machine-learned potential, ±2 kJ/mol)

### COCC1CCC(Br)C1=O

| ion formed | atom | deprotonation enthalpy (kJ/mol) |
| --- | --- | --- |
| COC[C-]1CCC(Br)C1=O | C | 1466 |
| COCC1CC[C-](Br)C1=O | C | 1481 |

### COCC1CCCC1=O

| ion formed | atom | deprotonation enthalpy (kJ/mol) |
| --- | --- | --- |
| COC[C-]1CCCC1=O | C | 1504 |
| COCC1CC[CH-]C1=O | C | 1523 |

### COc1ccc(C2CCC(C(C)C)C2=O)cc1

| ion formed | atom | deprotonation enthalpy (kJ/mol) |
| --- | --- | --- |
| COc1ccc([C-]2CCC(C(C)C)C2=O)cc1 | C | 1454 |
| COc1ccc(C2CC[C-](C(C)C)C2=O)cc1 | C | 1505 |

### COc1ccc(C2CCC([SiH3])C2=O)cc1

| ion formed | atom | deprotonation enthalpy (kJ/mol) |
| --- | --- | --- |
| COc1ccc([C-]2CCC([SiH3])C2=O)cc1 | C | 1446 |
| COc1ccc(C2CC[C-]([SiH3])C2=O)cc1 | C | 1463 |

### COc1ccc(C2CCCC2=O)cc1

| ion formed | atom | deprotonation enthalpy (kJ/mol) |
| --- | --- | --- |
| COc1ccc([C-]2CCCC2=O)cc1 | C | 1462 |
| COc1ccc(C2CC[CH-]C2=O)cc1 | C | 1514 |

### CP(C)C1CCC(C(N)=O)C1=O

| ion formed | atom | deprotonation enthalpy (kJ/mol) |
| --- | --- | --- |
| CP(C)C1CC[C-](C(N)=O)C1=O | C | 1410 |
| CP(C)[C-]1CCC(C(N)=O)C1=O | C | 1434 |
| CP(C)C1CCC(C([NH-])=O)C1=O | N | 1482 |

### CP(C)C1CCC(c2ccc([N+](=O)[O-])cc2)C1=O

| ion formed | atom | deprotonation enthalpy (kJ/mol) |
| --- | --- | --- |
| CP(C)C1CC[C-](c2ccc([N+](=O)[O-])cc2)C1=O | C | 1373 |
| CP(C)[C-]1CCC(c2ccc([N+](=O)[O-])cc2)C1=O | C | 1434 |

### CP(C)C1CCCC1=O

| ion formed | atom | deprotonation enthalpy (kJ/mol) |
| --- | --- | --- |
| CP(C)[C-]1CCCC1=O | C | 1485 |
| CP(C)C1CC[CH-]C1=O | C | 1511 |

### CS(=O)(=O)C1CCC(c2ccco2)C1=O

| ion formed | atom | deprotonation enthalpy (kJ/mol) |
| --- | --- | --- |
| CS(=O)(=O)C1CC[C-](c2ccco2)C1=O | C | 1396 |
| CS(=O)(=O)[C-]1CCC(c2ccco2)C1=O | C | 1407 |
| [CH2-]S(=O)(=O)C1CCC(c2ccco2)C1=O | C | 1498 |

### CS(=O)C1CCC(Cl)C1=O

| ion formed | atom | deprotonation enthalpy (kJ/mol) |
| --- | --- | --- |
| CS(=O)[C-]1CCC(Cl)C1=O | C | 1425 |
| CS(=O)C1CC[C-](Cl)C1=O | C | 1429 |

### CSC1CCC(c2cccs2)C1=O

| ion formed | atom | deprotonation enthalpy (kJ/mol) |
| --- | --- | --- |
| CSC1CC[C-](c2cccs2)C1=O | C | 1429 |
| CS[C-]1CCC(c2cccs2)C1=O | C | 1466 |

### CSC1CCCC1=O

| ion formed | atom | deprotonation enthalpy (kJ/mol) |
| --- | --- | --- |
| CS[C-]1CCCC1=O | C | 1493 |
| CSC1CC[CH-]C1=O | C | 1513 |